# Conformers of O=C(O)CC=C=CCCO, calculated (isolated molecules, atoms numbered as in the SMILES, hydrogens last, ±0.1 kcal/mol)

conformer: shape, relative energy (kcal/mol)
1: O1-C2-O3-H11 2°; O1-C2-C4-C5 25°; C2-C4-C5-C6 -105°; C6-C7-C8-C9 0°; C7-C8-C9-O10 -69°; hydrogen bond O10-H···O1 1.96 Å, 0.00
2: O1-C2-O3-H11 1°; O1-C2-C4-C5 -74°; C2-C4-C5-C6 29°; C6-C7-C8-C9 -93°; C7-C8-C9-O10 70°; hydrogen bond O10-H···O1 1.95 Å, 0.70
3: O1-C2-O3-H11 1°; O1-C2-C4-C5 -105°; C2-C4-C5-C6 -110°; C6-C7-C8-C9 -4°; C7-C8-C9-O10 -72°, 1.18
4: O1-C2-O3-H11 0°; O1-C2-C4-C5 9°; C2-C4-C5-C6 131°; C6-C7-C8-C9 -106°; C7-C8-C9-O10 -60°, 3.38
5: O1-C2-O3-H11 0°; O1-C2-C4-C5 -7°; C2-C4-C5-C6 -127°; C6-C7-C8-C9 111°; C7-C8-C9-O10 175°, 3.46